Bond strengths (calculated, isolated molecules, 298.15 K, from a machine-learned potential, ±0.5 kcal/mol):

CN(C)CC#CCC(F)(F)F:

bond: radicals formed, bond dissociation enthalpy (kcal/mol)
C-N: C[N]C + [CH2]C#CCC(F)(F)F, 68.4
C-N: [CH3] + C[N]CC#CCC(F)(F)F, 80.7
C-H: CN(C)[CH]C#CCC(F)(F)F + [H], 81.2
C-C: [CH2]C#CCN(C)C + F[C](F)F, 88.0
C-H: CN(C)CC#C[CH]C(F)(F)F + [H], 91.0
C-H: [CH2]N(C)CC#CCC(F)(F)F + [H], 93.8
C-C: [CH2]N(C)C + [C]#CCC(F)(F)F, 117.3
C-C: [C]#CCN(C)C + [CH2]C(F)(F)F, 124.9
C-F: CN(C)CC#CC[C](F)F + [F], 127.8

CN(C)CC#CCC(N)=O:

C-N: C[N]C + [CH2]C#CCC(N)=O, 68.1
C-C: [CH2]C#CCN(C)C + N[C]=O, 76.8
C-N: [CH3] + C[N]CC#CCC(N)=O, 79.8
C-H: CN(C)[CH]C#CCC(N)=O + [H], 81.0
C-H: CN(C)CC#C[CH]C(N)=O + [H], 86.0
C-H: [CH2]N(C)CC#CCC(N)=O + [H], 91.9
C-N: CN(C)CC#CC[C]=O + [NH2], 101.0
N-H: CN(C)CC#CCC([NH])=O + [H], 114.2
C-C: [CH2]N(C)C + [C]#CCC(N)=O, 116.5
C-C: [C]#CCN(C)C + [CH2]C(N)=O, 121.3